Tautomers (calculated, gas phase, 298.15 K, ±2 kJ/mol)

tautomer A: tautomer B | ΔH (A to B) (kJ/mol) | ΔG (A to B) (kJ/mol)
CN(C)OC(=O)CC(=O)O: CN(C)OC(=O)C=C(O)O | 34.7 | 37.1
CN(C)OC(=O)CC(=O)O: CN(C)OC(O)=CC(=O)O | 26.5 | 29.1
Cc1ccc(C2C(=O)NC2C=O)cc1: Cc1ccc(C2C(=O)NC2=CO)cc1 | 36.0 | 32.3
Cc1ccc(C2C(=O)NC2C=O)cc1: Cc1ccc(C2=C(O)NC2C=O)cc1 | 101.1 | 100.8
Cc1ccc(C2C(=O)NC2C=O)cc1: Cc1ccc(C2C(=CO)N=C2O)cc1 | 95.0 | 95.5
Cc1ccc(C2C(=O)NC2C=O)cc1: Cc1ccc(C2=C(O)NC2=CO)cc1 | 144.8 | 144.1
NC(=O)CC=CCCl: N=C(O)CC=CCCl | 48.7 | 50.2
NC(=O)CC=CCCl: NC(O)=CC=CCCl | 75.4 | 75.3
COc1ccc(CSC(C)=O)cc1: C=C(O)SCc1ccc(OC)cc1 | 85.3 | 88.2